Reaction thermochemistry, calculated (isolated molecules, 298.15 K, from a machine-learned potential, ±2 kJ/mol)

reaction: reaction enthalpy (kJ/mol)
NC=CCC1CC1 + ClCl → NC=CCC1CC1Cl + Cl: -119
NC=CCC1CC1 + ClCl → NC=CC(Cl)C1CC1 + Cl: -133
NC=CCS + Br → NC(Br)CCS: -74
NC=CCS + C → C=CN + CCS: 21
NC=CC[N+](=O)[O-] + 3 [H][H] → NC=CCN + 2 O: -425
NC=CC[N+](=O)[O-] + C=CC=C → NC1CC=CCC1C[N+](=O)[O-]: -148